## Enthalpies of isomers of C10H13NO2S (calculated, isolated molecules, 298.15 K, from a machine-learned potential, ±1 kJ/mol)

isomer,enthalpy above the lowest of these (kJ/mol)
C/C(=C/S(C)(=O)=O)c1ccc(N)cc1,3.1
C/C(=C\S(C)(=O)=O)c1ccc(N)cc1,0.0